**Computed vibrations (isolated molecules, harmonic)**

**O=C(CC(=O)C1CCC1)c1ccncc1, C12H13NO2**

Harmonic vibrations (cm^-1): 24, 33, 52, 67, 105, 126, 154, 204, 212, 282, 343, 379, 383, 442, 473, 524, 584, 612, 653, 673, 721, 750, 755, 779, 810, 857, 897, 900, 935, 941, 946, 965, 994, 1007, 1012, 1020, 1043, 1051, 1087, 1107, 1122, 1152, 1205, 1213, 1237, 1242, 1255, 1257, 1265, 1268, 1282, 1283, 1313, 1360, 1397, 1440, 1471, 1483, 1493, 1518, 1528, 1607, 1640, 1736, 1769, 3064, 3071, 3073, 3078, 3080, 3126, 3136, 3141, 3146, 3180, 3182, 3206, 3216
Zero-point energy: 6.208 eV
Entropy at 298.15 K (vibrations below 60 cm^-1 counted as 60): 487.6 J/(mol K)
Rotational constants (GHz): 0.991, 0.392, 0.386

**CC(C)(C)CNS(=O)(=O)c1cccc(Br)c1, C11H16BrNO2S**

Harmonic vibrations (cm^-1): 14, 19, 29, 73, 114, 118, 168, 183, 198, 225, 241, 263, 279, 293, 299, 324, 337, 338, 380, 407, 424, 436, 459, 504, 510, 585, 599, 621, 669, 696, 764, 781, 802, 873, 919, 935, 936, 951, 956, 961, 966, 1001, 1012, 1053, 1080, 1092, 1108, 1112, 1135, 1185, 1206, 1227, 1256, 1291, 1298, 1326, 1328, 1385, 1400, 1404, 1406, 1433, 1440, 1459, 1486, 1490, 1495, 1497, 1500, 1513, 1518, 1528, 1616, 1625, 3004, 3023, 3026, 3034, 3097, 3099, 3103, 3107, 3107, 3112, 3123, 3195, 3209, 3217, 3219, 3574
Zero-point energy: 7.055 eV
Entropy at 298.15 K (vibrations below 60 cm^-1 counted as 60): 551.9 J/(mol K)
Rotational constants (GHz): 0.519, 0.193, 0.165

**CC/N=C(/COC)OC, C6H13NO2**

Harmonic vibrations (cm^-1): 55, 69, 80, 118, 143, 192, 205, 214, 253, 290, 357, 404, 448, 488, 630, 724, 802, 827, 906, 944, 1022, 1089, 1097, 1124, 1140, 1183, 1187, 1193, 1208, 1227, 1290, 1314, 1326, 1374, 1397, 1406, 1478, 1484, 1495, 1499, 1501, 1507, 1511, 1515, 1523, 1527, 1730, 3012, 3040, 3042, 3044, 3053, 3075, 3090, 3112, 3121, 3128, 3131, 3148, 3165
Zero-point energy: 5.248 eV
Entropy at 298.15 K (vibrations below 60 cm^-1 counted as 60): 432.9 J/(mol K)
Rotational constants (GHz): 2.121, 1.155, 0.934

**CC/N=C(\COC)OC, C6H13NO2**

Harmonic vibrations (cm^-1): 59, 78, 103, 135, 164, 197, 211, 226, 263, 277, 362, 428, 458, 468, 583, 705, 801, 854, 945, 957, 993, 1079, 1098, 1136, 1159, 1175, 1186, 1186, 1221, 1231, 1279, 1315, 1335, 1382, 1407, 1410, 1476, 1480, 1489, 1496, 1499, 1501, 1504, 1508, 1515, 1524, 1737, 3002, 3034, 3038, 3043, 3055, 3062, 3076, 3113, 3123, 3129, 3132, 3145, 3167
Zero-point energy: 5.252 eV
Entropy at 298.15 K (vibrations below 60 cm^-1 counted as 60): 426.9 J/(mol K)
Rotational constants (GHz): 1.726, 1.397, 0.946

**O/N=C(/Br)CCCl, C3H5BrClNO**

Harmonic vibrations (cm^-1): 34, 88, 137, 206, 270, 312, 352, 398, 419, 566, 726, 785, 821, 938, 1019, 1058, 1107, 1202, 1279, 1312, 1364, 1384, 1484, 1497, 1676, 3083, 3097, 3140, 3166, 3837
Zero-point energy: 2.279 eV
Entropy at 298.15 K (vibrations below 60 cm^-1 counted as 60): 388.4 J/(mol K)
Rotational constants (GHz): 2.006, 0.689, 0.529